Calculated proton affinities (isolated molecules, 298.15 K, from a machine-learned potential, ±0.6 kcal/mol)

**CSc1cccc(S(=O)(=O)NCO)c1**

| ion formed | atom | proton affinity (kcal/mol) |
| --- | --- | --- |
| CSc1cccc(S(=O)(=[OH+])NCO)c1 | O | 199.4 |
| CSc1cccc(S(=O)(=O)NC[OH2+])c1 | O | 195.8 |
| C[SH+]c1cccc(S(=O)(=O)NCO)c1 | S | 194.0 |

**O=C(NCBr)OCC(F)(F)F**

| ion formed | atom | proton affinity (kcal/mol) |
| --- | --- | --- |
| [OH+]=C(NCBr)OCC(F)(F)F | O | 193.7 |